Geometry (calculated, gas phase, Å, at the energy minimum)

28
C13H13ClO
H -0.3239 -0.3360 1.9466
C 0.0248 0.2009 1.0761
C 2.4284 -3.7043 -1.5604
C 1.7328 -3.7471 -0.3559
H -3.7971 3.6283 0.8742
H -4.1896 2.9680 2.4853
H 0.4517 2.3322 1.3531
C 1.9969 -1.3585 -1.7549
C -0.0890 1.6583 0.6878
C -1.4859 2.1850 0.4382
C 1.1717 -2.5827 0.1424
C 0.7152 -0.1416 -0.0297
H 0.6296 -2.6103 1.0780
Cl 3.1287 -5.1576 -2.1883
C 0.7174 1.2663 -0.5931
C -2.3139 2.3094 1.6991
H 2.0988 -0.4298 -2.3005
C 1.2957 -1.3715 -0.5480
C 2.5663 -2.5188 -2.2665
H -1.4531 3.1702 -0.0380
H -2.0227 1.5311 -0.2571
H 1.6400 -4.6819 0.1765
H 0.1733 1.3990 -1.5299
H 1.6978 1.7364 -0.6776
H 3.1111 -2.5081 -3.1987
H -4.3060 1.9555 1.0305
O -1.8552 2.0551 2.7912
C -3.7437 2.7522 1.5196
SMILES: CC(=O)C[C@H]1C=C(c2ccc(Cl)cc2)C1